# Reaction energies, computed (gas phase, 298.15 K, ±0.4 kcal/mol)

| reaction | type | heat of reaction (kcal/mol) | Gibbs energy of reaction (kcal/mol) |
| --- | --- | --- | --- |
| CC(C)=O + C = CC + CC=O | exchange of groups with methane | 9.7 | 9.3 |